Electron affinities of radicals (computed, gas phase, 298.15 K, from a machine-learned potential, ±0.02 eV)

radical	anion	electron affinity (eV)
CC(=O)N[CH]C(N)=O	CC(=O)N[CH-]C(N)=O	1.486
CC(C)(C)[CH]C(N)=O	CC(C)(C)[CH-]C(N)=O	1.567
NC(=O)[CH]Br	NC(=O)[CH-]Br	1.854
C[Si](C)(C)[CH]C(N)=O	C[Si](C)(C)[CH-]C(N)=O	2.020
[CH2]C(=O)NCC(N)=O	[CH2-]C(=O)NCC(N)=O	2.074
NC(=O)[CH]C(F)F	NC(=O)[CH-]C(F)F	2.382
[CH2]S(=O)(=O)CC(N)=O	[CH2-]S(=O)(=O)CC(N)=O	2.684
C[Si](C)(C)CC([NH])=O	C[Si](C)(C)CC([NH-])=O	2.852
CC(C)(C)CC([NH])=O	CC(C)(C)CC([NH-])=O	2.876
CS(=O)(=O)[CH]C(N)=O	CS(=O)(=O)[CH-]C(N)=O	3.095
[NH]C(=O)CBr	[NH-]C(=O)CBr	3.212
CC(=O)[N]CC(N)=O	CC(=O)[N-]CC(N)=O	3.241
[NH]C(=O)CC(F)F	[NH-]C(=O)CC(F)F	3.270
CC(=O)NCC([NH])=O	CC(=O)NCC([NH-])=O	3.328
CS(=O)(=O)CC([NH])=O	CS(=O)(=O)CC([NH-])=O	3.562